# Tautomeric equilibria (computed, isolated molecules, 298.15 K, from a machine-learned potential, ±0.03 eV)

tautomer A: tautomer B, ΔH (A to B) (eV), ΔG (A to B) (eV), B at equilibrium (%)
CCCC(=O)Oc1ccccc1: CCC=C(O)Oc1ccccc1, 1.051, 1.039, <1
CC(=O)OCC(=O)OCc1ccncc1: CC(=O)OC=C(O)OCc1ccncc1, 1.112, 1.129, <1
CC(=O)OCC(=O)OCc1ccncc1: C=C(O)OCC(=O)OCc1ccncc1, 1.167, 1.197, <1
CC(=O)OCC(=O)OCc1ccncc1: C=C(O)OC=C(O)OCc1ccncc1, 2.267, 2.276, <1
COC(=O)CC(=O)CC(O)c1ccncc1: COC(=O)CC(O)=CC(O)c1ccncc1, 0.423, 0.429, <1
COC(=O)CC(=O)CC(O)c1ccncc1: COC(=O)C=C(O)CC(O)c1ccncc1, -0.046, -0.007, 57
COC(=O)CC(=O)CC(O)c1ccncc1: COC(O)=CC(O)=CC(O)c1ccncc1, 1.242, 1.262, <1
Cc1cc(COC2(N)CCCN2)ccn1: C=C1C=C(COC2(N)CCCN2)C=CN1, 0.938, 0.956, <1
CC(=O)CC=COO: CC(O)=CC=COO, 0.295, 0.290, <1
CC(=O)CC=COO: C=C(O)CC=COO, 0.561, 0.576, <1
NS(=O)(=O)C[N+](=O)[O-]: NS(=O)(=O)C=[N+]([O-])O, 0.516, 0.519, <1
COC(=O)CNC(=O)OCC(F)(F)F: COC(=O)CN=C(O)OCC(F)(F)F, 0.804, 0.860, <1
COC(=O)CNC(=O)OCC(F)(F)F: COC(O)=CN=C(O)OCC(F)(F)F, 1.730, 1.768, <1
COC(=O)CNC(=O)OCC(F)(F)F: COC(O)=CNC(=O)OCC(F)(F)F, 1.075, 1.076, <1
O=CN1CC(O)CC1=O: O=CN1CC(O)C=C1O, 0.749, 0.762, <1